# Electron affinities of radicals (calculated, gas phase, 298.15 K, from a machine-learned potential, ±0.5 kcal/mol)

radical           anion              electron affinity (kcal/mol)
C#CCNC(=O)[CH]CN  C#CCNC(=O)[CH-]CN  41.1
C#CC[N]C(=O)CCN   C#CC[N-]C(=O)CCN   71.3
[C]#CCNC(=O)CCN   [C-]#CCNC(=O)CCN   77.3